Conformers (computed, isolated molecules, atoms numbered as in the SMILES, hydrogens last, ±0.1 kcal/mol)

C=C[C@@H]1CCSCC[C@H]1[C@H](OC)Sc1ccccc1

conformer: shape | relative energy (kcal/mol)
1: C1-C2-C3-C4 -118°; C8-C9-C10-O11 44°; C9-C10-O11-C12 160°; C9-C10-S13-C14 62°; C10-S13-C14-C15 74° | 0.00
2: C1-C2-C3-C4 121°; C8-C9-C10-O11 40°; C9-C10-O11-C12 161°; C9-C10-S13-C14 60°; C10-S13-C14-C15 76° | 0.16
3: C1-C2-C3-C4 8°; C8-C9-C10-O11 51°; C9-C10-O11-C12 162°; C9-C10-S13-C14 -73°; C10-S13-C14-C15 -70° | 0.28
4: C1-C2-C3-C4 108°; C8-C9-C10-O11 53°; C9-C10-O11-C12 161°; C9-C10-S13-C14 -78°; C10-S13-C14-C15 103° | 0.46
5: C1-C2-C3-C4 7°; C8-C9-C10-O11 43°; C9-C10-O11-C12 163°; C9-C10-S13-C14 59°; C10-S13-C14-C15 -103° | 1.29

C=C[C@@H]1CCc2c1cnc1ccc([N+](=O)[O-])cc21

1: C1-C2-C3-C4 -122°; C12-C13-N14-O15 -179° | 0.00
2: C1-C2-C3-C4 110°; C12-C13-N14-O15 180° | 0.46
3: C1-C2-C3-C4 -126°; C12-C13-N14-O15 180° | 0.71
4: C1-C2-C3-C4 99°; C12-C13-N14-O15 180° | 1.29
5: C1-C2-C3-C4 -7°; C12-C13-N14-O15 180° | 1.62

C=C[C@@H]1CCc2cc(Oc3nnns3)ccc2CS[C@H]1NNCN

1: C1-C2-C3-C4 123°; C7-C8-O9-C10 125°; C8-O9-C10-N11 -4°; S19-C20-N21-N22 -72°; C20-N21-N22-C23 -161° | 0.00
2: C1-C2-C3-C4 -112°; C7-C8-O9-C10 -102°; C8-O9-C10-N11 1°; S19-C20-N21-N22 -66°; C20-N21-N22-C23 104°; hydrogen bond N21-H···N24 2.27 Å | 1.50
3: C1-C2-C3-C4 -119°; C7-C8-O9-C10 -55°; C8-O9-C10-N11 -4°; S19-C20-N21-N22 -75°; C20-N21-N22-C23 114° | 1.61
4: C1-C2-C3-C4 -117°; C7-C8-O9-C10 84°; C8-O9-C10-N11 -178°; S19-C20-N21-N22 72°; C20-N21-N22-C23 -141° | 2.66
5: C1-C2-C3-C4 122°; C7-C8-O9-C10 95°; C8-O9-C10-N11 -1°; S19-C20-N21-N22 61°; C20-N21-N22-C23 153° | 2.96